Computed bonds broken and formed (isolated molecules, 298.15 K, bond dissociation enthalpies in kcal/mol, machine-learned potential, ±0.5 kcal/mol):

CC(C)(C)c1ccc(CO)nn1 + hydrogen, [H][H] → methane, C + CC(C)c1ccc(CO)nn1
Broken: C-C in CC(C)(C)c1ccc(CO)nn1 76.4, H-H in hydrogen, [H][H] 104.1
Formed: C-H in methane, C 104.7, C-H in CC(C)c1ccc(CO)nn1 86.7
ΔH = 180.5 - 191.4 = -10.9 kcal/mol